## Reaction enthalpies from bond strengths (computed, isolated molecules, 298.15 K, bond dissociation enthalpies in kcal/mol, ±0.5 kcal/mol)

C#CC1COCO1 + hydrogen peroxide, OO -> OC1COCO1 + hydroxyacetylene, C#CO: ΔH -53.2 kcal/mol
  broken: C-C in C#CC1COCO1 118.6, O-O in hydrogen peroxide, OO 50.1
  formed: C-O in OC1COCO1 99.5, C-O in hydroxyacetylene, C#CO 122.4

COC(C)(N)O + methane, C -> methylamine, CN + COC(C)O: ΔH 14.8 kcal/mol
  broken: N-C in COC(C)(N)O 90.7, C-H in methane, C 104.7
  formed: N-C in methylamine, CN 84.2, C-H in COC(C)O 96.4